**Conformers (computed, gas phase, atoms numbered as in the SMILES, hydrogens last, machine-learned potential, ±0.004 eV)**

CN(C)c1cc(NC(=O)c2c[nH]cn2)c(Br)cc1/C=N/O

{"conformer": "1", "shape": "C1-N2-C4-C5 111°; C5-C6-N7-C8 3°; C6-N7-C8-O9 -1°; N7-C8-C10-C11 -179°; C17-C18-C19-N20 -23°; hydrogen bond N7-H···N14 2.21 Å", "relative_energy_ev": 0.000}
{"conformer": "2", "shape": "C1-N2-C4-C5 -117°; C5-C6-N7-C8 1°; C6-N7-C8-O9 1°; N7-C8-C10-C11 -178°; C17-C18-C19-N20 -175°; hydrogen bond N7-H···N14 2.21 Å", "relative_energy_ev": 0.132}
{"conformer": "3", "shape": "C1-N2-C4-C5 19°; C5-C6-N7-C8 114°; C6-N7-C8-O9 4°; N7-C8-C10-C11 -176°; C17-C18-C19-N20 25°", "relative_energy_ev": 0.264}

CN(C)c1cc(NC(=O)c2c[nH]cn2)c(Br)cc1/C=N\O

{"conformer": "1", "shape": "C1-N2-C4-C5 17°; C5-C6-N7-C8 2°; C6-N7-C8-O9 0°; N7-C8-C10-C11 -179°; C17-C18-C19-N20 31°; hydrogen bond N7-H···N14 2.21 Å", "relative_energy_ev": 0.000}
{"conformer": "2", "shape": "C1-N2-C4-C5 113°; C5-C6-N7-C8 -1°; C6-N7-C8-O9 1°; N7-C8-C10-C11 179°; C17-C18-C19-N20 143°; hydrogen bond N7-H···N14 2.21 Å", "relative_energy_ev": 0.041}

CN(C)c1cc(NC(=O)c2ncnc3nonc23)cc(Br)c1Br

{"conformer": "1", "shape": "C1-N2-C4-C5 -21°; C5-C6-N7-C8 -2°; C6-N7-C8-O9 1°; N7-C8-C10-N11 -1°; hydrogen bond N7-H···N11 2.15 Å", "relative_energy_ev": 0.000}
{"conformer": "2", "shape": "C1-N2-C4-C5 21°; C5-C6-N7-C8 179°; C6-N7-C8-O9 0°; N7-C8-C10-N11 0°; hydrogen bond N7-H···N11 2.15 Å", "relative_energy_ev": 0.036}
{"conformer": "3", "shape": "C1-N2-C4-C5 -20°; C5-C6-N7-C8 6°; C6-N7-C8-O9 -1°; N7-C8-C10-N11 -178°; hydrogen bond N7-H···N17 2.03 Å", "relative_energy_ev": 0.136}
{"conformer": "4", "shape": "C1-N2-C4-C5 112°; C5-C6-N7-C8 -180°; C6-N7-C8-O9 0°; N7-C8-C10-N11 0°", "relative_energy_ev": 0.171}